# Conformers, computed (isolated molecules, atoms numbered as in the SMILES, hydrogens last, ±0.004 eV)

## CC(=O)O/C=C/C=C/C=C\c1ccc(N)cc1

conformer	shape	relative energy (eV)
1	C1-C2-O4-C5 -178°; C2-O4-C5-C6 -176°; C5-C6-C7-C8 180°; C7-C8-C9-C10 176°; C9-C10-C11-C12 143°	0.000
2	C1-C2-O4-C5 180°; C2-O4-C5-C6 177°; C5-C6-C7-C8 -29°; C7-C8-C9-C10 -174°; C9-C10-C11-C12 -143°	0.124
3	C1-C2-O4-C5 -180°; C2-O4-C5-C6 -177°; C5-C6-C7-C8 -178°; C7-C8-C9-C10 -33°; C9-C10-C11-C12 -41°	0.167

## CC(=O)O/C=C/C=C\C=C\c1ccc(N)cc1

conformer	shape	relative energy (eV)
1	C1-C2-O4-C5 180°; C2-O4-C5-C6 180°; C5-C6-C7-C8 180°; C7-C8-C9-C10 180°; C9-C10-C11-C12 1°	0.000
2	C1-C2-O4-C5 -174°; C2-O4-C5-C6 -149°; C5-C6-C7-C8 -37°; C7-C8-C9-C10 172°; C9-C10-C11-C12 11°	0.118
3	C1-C2-O4-C5 178°; C2-O4-C5-C6 165°; C5-C6-C7-C8 36°; C7-C8-C9-C10 -174°; C9-C10-C11-C12 171°	0.119
4	C1-C2-O4-C5 179°; C2-O4-C5-C6 -2°; C5-C6-C7-C8 179°; C7-C8-C9-C10 -180°; C9-C10-C11-C12 -179°	0.133
5	C1-C2-O4-C5 -179°; C2-O4-C5-C6 4°; C5-C6-C7-C8 -179°; C7-C8-C9-C10 178°; C9-C10-C11-C12 173°	0.133

## CC(=O)[C@H]1CCCC[C@@H]1Cl

conformer	shape	relative energy (eV)
1	C1-C2-C4-C5 116°; C2 on C4 equatorial; Cl10 on C9 equatorial	0.000
2	C1-C2-C4-C5 52°; C2 on C4 axial; Cl10 on C9 axial	0.047
3	C1-C2-C4-C5 -84°; C2 on C4 equatorial; Cl10 on C9 equatorial	0.051
4	C1-C2-C4-C5 -175°; C2 on C4 axial; Cl10 on C9 axial	0.103
5	C1-C2-C4-C5 155°; C2 on C4 axial; Cl10 on C9 axial	0.127

## CCOc1ncnc2c1[C@H](Br)[C@@H](OC)CC2

conformer	shape	relative energy (eV)
1	C1-C2-O3-C4 -180°; C2-O3-C4-N5 -3°; C10-C12-O13-C14 -81°	0.000
2	C1-C2-O3-C4 -80°; C2-O3-C4-N5 -5°; C10-C12-O13-C14 -81°	0.011
3	C1-C2-O3-C4 -179°; C2-O3-C4-N5 -1°; C10-C12-O13-C14 -171°	0.012
4	C1-C2-O3-C4 -81°; C2-O3-C4-N5 -3°; C10-C12-O13-C14 -171°	0.025